## Tautomers, computed (isolated molecules, 298.15 K, ±2 kJ/mol)

tautomer A: tautomer B; ΔH (A to B) (kJ/mol); ΔG (A to B) (kJ/mol); B at equilibrium (%)
C=CCNC(=O)OCC(F)(F)F: C=CCN=C(O)OCC(F)(F)F; 81.2; 82.0; <1